**Ladder of single atoms of C and Mg, C8Mg8, computed**

Start (Å):
Mg (0.02, -0.11, -0.08); Mg (-0.01, 2.06, -0.09); Mg (-0.02, 3.99, -0.03); Mg (-0.05, 6.10, -0.09); Mg (0.03, 8.07, 0.04); Mg (-0.03, 10.12, 0.01); Mg (0.02, 12.00, -0.07); C (4.19, -0.04, -0.04); C (4.27, 1.91, 0.04); C (4.30, 4.00, 0.05); C (4.27, 6.11, -0.01); C (4.21, 8.03, 0.07); C (4.24, 10.17, -0.10); C (4.24, 12.07, -0.09); Mg (2.15, 6.31, -0.05); C (2.17, 10.30, -0.02)

Relaxed: C8Mg8
Energy released: 45.9 eV, ±2%

Relaxed positions (Å):
Mg 1.38 -3.46 -0.18
Mg 1.27 -0.49 -0.13
Mg -0.81 2.84 -0.05
Mg -0.01 5.55 -0.00
Mg 1.30 8.31 0.03
Mg 1.77 11.15 0.06
Mg 0.55 14.14 -0.13
C 1.02 1.54 -0.09
C 1.53 2.75 -0.07
C 1.71 4.04 -0.05
C 3.77 7.55 -0.00
C 4.06 8.76 0.02
C 4.39 10.11 0.04
C 5.30 11.19 0.07
Mg 2.88 5.71 -0.03
C 3.88 11.39 0.07

Heated to 2200 K, 1.5 ps at each temperature: C8Mg6 and 2 Mg

**Ladder of single atoms of Mg and O, Mg9O8**

Start (Å):
Mg -0.06 -0.03 -0.08
Mg -0.05 1.71 -0.00
Mg -0.02 3.50 0.06
Mg -0.01 5.02 -0.03
Mg 0.09 6.87 0.02
Mg -0.01 8.68 0.01
Mg 0.06 10.31 0.01
O 3.66 -0.08 -0.07
O 3.58 1.69 -0.01
O 3.54 3.46 0.07
O 3.62 5.04 -0.03
O 3.69 6.81 -0.05
O 3.55 8.62 0.05
O 3.56 10.45 -0.02
Mg 1.87 1.96 0.03
O 1.71 5.33 0.09
Mg 1.70 8.81 0.02

Relaxed: Mg9O6 and O2 (oxygen)
Energy released: 1389 kcal/mol, ±2%

Relaxed positions (Å):
Mg 0.24 -2.71 -0.06
Mg -0.61 0.20 -0.19
Mg 2.34 1.83 0.17
Mg 1.48 4.56 0.10
Mg 0.56 8.01 -0.03
Mg -1.54 10.51 -0.23
Mg -0.09 14.21 -0.23
O 1.91 -2.58 0.92
O 2.07 -2.59 -0.66
O 6.50 2.62 0.11
O 6.16 3.78 0.18
O 0.26 9.83 -0.11
O 3.10 11.89 -0.70
O 3.04 11.90 0.65
Mg 2.77 -1.00 0.20
O 0.97 6.28 0.04
Mg 1.31 11.37 -0.10

Heated to 2200 K, 1.5 ps at each temperature: Mg7O4 and Mg2O4

**Wheel of single atoms of B and N, B11N15**

Start (Å):
N (4.32, 1.66, 0.05); N (3.43, 3.08, -0.02); B (2.44, 4.21, 0.12); B (0.78, 4.64, 0.00); N (-0.71, 4.50, 0.01); N (-2.28, 4.08, 0.01); N (-3.47, 2.88, -0.01); N (-4.41, 1.46, 0.03); N (-4.50, 0.04, 0.04); B (-4.31, -1.77, 0.01); B (-3.42, -2.99, 0.00); B (-2.24, -4.12, -0.10); B (-0.83, -4.54, -0.02); B (0.79, -4.59, 0.02); N (2.33, -4.12, 0.05); N (3.55, -2.88, -0.08); N (4.32, -1.65, 0.05); N (-3.18, 0.05, 0.01); N (-1.68, -0.06, -0.03); B (0.00, -0.07, -0.01); N (1.53, -0.03, 0.00); N (3.17, -0.14, -0.03); N (0.05, -3.04, -0.02); B (-0.10, -1.58, -0.00); B (-0.03, 1.63, -0.05); B (-0.06, 3.19, -0.09)

Relaxed: B11N12 and N3
Energy released: 3990 kJ/mol, ±2%

Heated to 2200 K, 1.5 ps at each temperature: B11N7 and 4 N2 (nitrogen)